Computed conformers (gas phase, atoms numbered as in the SMILES, hydrogens last, ±0.004 eV)

CC[C@@]1(SC)C[C@@H]2[C@@H](OC)C[C@H]21:

conformer: shape | energy above the lowest (eV)
1: C1-C2-C3-S4 -63°; C2-C3-S4-C5 -67°; C7-C8-O9-C10 -75° | 0.000
2: C1-C2-C3-S4 73°; C2-C3-S4-C5 -172°; C7-C8-O9-C10 -73° | 0.028
3: C1-C2-C3-S4 63°; C2-C3-S4-C5 68°; C7-C8-O9-C10 173° | 0.035
4: C1-C2-C3-S4 -63°; C2-C3-S4-C5 -68°; C7-C8-O9-C10 171° | 0.035
5: C1-C2-C3-S4 63°; C2-C3-S4-C5 -92°; C7-C8-O9-C10 -75° | 0.036

CC[C@@]1(SC)C[C@@H]2[C@H](OC)C[C@@H]21:

1: C1-C2-C3-S4 -57°; C2-C3-S4-C5 -67°; C7-C8-O9-C10 69° | 0.000
2: C1-C2-C3-S4 56°; C2-C3-S4-C5 64°; C7-C8-O9-C10 68° | 0.032
3: C1-C2-C3-S4 56°; C2-C3-S4-C5 63°; C7-C8-O9-C10 -177° | 0.043
4: C1-C2-C3-S4 -179°; C2-C3-S4-C5 -75°; C7-C8-O9-C10 69° | 0.047
5: C1-C2-C3-S4 59°; C2-C3-S4-C5 -89°; C7-C8-O9-C10 68° | 0.051

CC[C@@]1(SC)C[C@H]2[C@@H](OC)C[C@H]21:

1: C1-C2-C3-S4 66°; C2-C3-S4-C5 63°; C7-C8-O9-C10 -68° | 0.000
2: C1-C2-C3-S4 -59°; C2-C3-S4-C5 -59°; C7-C8-O9-C10 -69° | 0.013
3: C1-C2-C3-S4 -60°; C2-C3-S4-C5 -60°; C7-C8-O9-C10 178° | 0.039
4: C1-C2-C3-S4 72°; C2-C3-S4-C5 -179°; C7-C8-O9-C10 -69° | 0.048
5: C1-C2-C3-S4 72°; C2-C3-S4-C5 -179°; C7-C8-O9-C10 178° | 0.074

CC[C@@]1(SC)CCC[C@@H]2CCCC[C@@H]2N1:

1: C1-C2-C3-S4 -68°; C2-C3-S4-C5 -177°; C8 on C9 equatorial; N15 on C14 axial | 0.000
2: C1-C2-C3-S4 -58°; C2-C3-S4-C5 -59°; C8 on C9 axial; N15 on C14 equatorial | 0.059
3: C1-C2-C3-S4 61°; C2-C3-S4-C5 173°; C8 on C9 axial; N15 on C14 equatorial | 0.094
4: C1-C2-C3-S4 -169°; C2-C3-S4-C5 -64°; C8 on C9 axial; N15 on C14 equatorial | 0.105
5: C1-C2-C3-S4 57°; C2-C3-S4-C5 46°; C8 on C9 axial; N15 on C14 equatorial | 0.111

CC[C@@]1(SC)CCCc2cc(SC)c(S(=O)(=O)CCO)nc2C1:

1: C1-C2-C3-S4 179°; C2-C3-S4-C5 -64°; C10-C11-S12-C13 97°; C11-C14-S15-O16 48°; C14-S15-C18-C19 170°; hydrogen bond O20-H···O16 2.10 Å | 0.000
2: C1-C2-C3-S4 -60°; C2-C3-S4-C5 -75°; C10-C11-S12-C13 102°; C11-C14-S15-O16 49°; C14-S15-C18-C19 -65° | 0.016
3: C1-C2-C3-S4 50°; C2-C3-S4-C5 59°; C10-C11-S12-C13 100°; C11-C14-S15-O16 177°; C14-S15-C18-C19 -58° | 0.018
4: C1-C2-C3-S4 56°; C2-C3-S4-C5 -78°; C10-C11-S12-C13 13°; C11-C14-S15-O16 -164°; C14-S15-C18-C19 170°; hydrogen bond O20-H···O16 2.09 Å | 0.037
5: C1-C2-C3-S4 -62°; C2-C3-S4-C5 87°; C10-C11-S12-C13 95°; C11-C14-S15-O16 45°; C14-S15-C18-C19 -168°; hydrogen bond O20-H···O17 2.06 Å | 0.125

CC[C@@]1(SC)CNC[C@@H]1C(=O)O[C@@H]1CCCc2ccccc21:

1: C1-C2-C3-S4 56°; C2-C3-S4-C5 48°; C8-C9-C10-O11 -28°; C9-C10-O12-C13 179°; C10-O12-C13-C14 -82° | 0.000
2: C1-C2-C3-S4 -59°; C2-C3-S4-C5 -43°; C8-C9-C10-O11 165°; C9-C10-O12-C13 -176°; C10-O12-C13-C14 -85° | 0.048
3: C1-C2-C3-S4 -57°; C2-C3-S4-C5 -56°; C8-C9-C10-O11 140°; C9-C10-O12-C13 180°; C10-O12-C13-C14 -124° | 0.063
4: C1-C2-C3-S4 66°; C2-C3-S4-C5 71°; C8-C9-C10-O11 -35°; C9-C10-O12-C13 178°; C10-O12-C13-C14 -86° | 0.068
5: C1-C2-C3-S4 -57°; C2-C3-S4-C5 -49°; C8-C9-C10-O11 -20°; C9-C10-O12-C13 176°; C10-O12-C13-C14 -137° | 0.090